## Computed reaction thermochemistry (isolated molecules, 298.15 K, ±0.8 kcal/mol)

reaction	type	ΔH (kcal/mol)	ΔG (kcal/mol)
CCN1CCC(N)CC1 + ClCl = CCN1CCC(N)CC1Cl + Cl	chlorination of a saturated carbon	-36.8	-36.1
CCN1CCC(N)CC1 + ClCl = CC(Cl)N1CCC(N)CC1 + Cl	chlorination of a saturated carbon	-36.5	-35.8
CCN1CCC(N)CC1 + C = CC + CN1CCC(N)CC1	exchange of groups with methane	3.3	2.6
CS(=O)(=O)c1cccc(C(=O)C(Cl)c2conn2)c1 + CO = COC(O)(c1cccc(S(C)(=O)=O)c1)C(Cl)c1conn1	addition of methanol to the carbonyl group	-11.8	1.7
CS(=O)(=O)c1cccc(C(=O)C(Cl)c2conn2)c1 + C = CC(=O)c1cccc(S(C)(=O)=O)c1 + ClCc1conn1	exchange of groups with methane	1.3	-2.2
CS(=O)(=O)c1cccc(C(=O)C(Cl)c2conn2)c1 + ClCl = CS(=O)(=O)c1cc(Cl)cc(C(=O)C(Cl)c2conn2)c1 + Cl	chlorination of the aromatic ring	-27.6	-27.0
CS(=O)(=O)c1cccc(C(=O)C(Cl)c2conn2)c1 + ClCl = O=C(c1cccc(S(=O)(=O)CCl)c1)C(Cl)c1conn1 + Cl	chlorination of a saturated carbon	-23.0	-22.1
CC(=O)OC(N)C(=O)NCC(C)C + C = CC + CC(C)CNC(=O)C(N)OC=O	exchange of groups with methane	10.8	10.0
CC(=O)OC(N)C(=O)NCC(C)C + O = CC(=O)OC(N)C(=O)O + CC(C)CN	hydrolysis of the C(=O)-N bond	11.0	9.3
CC(=O)OC(N)C(=O)NCC(C)C + ClCl = CC(C)CNC(=O)C(N)OC(=O)CCl + Cl	chlorination of a saturated carbon	-23.0	-22.4
CC(=O)OC(N)C(=O)NCC(C)C + O = CC(=O)O + CC(C)CNC(=O)C(N)O	hydrolysis of the C(=O)-O bond	-0.7	-3.0